# Bonds broken and formed (computed, isolated molecules, 298.15 K, bond dissociation enthalpies in kcal/mol, ±0.5 kcal/mol)

CS(=O)(=O)CCN + O → NCCS(=O)(=O)O + C: ΔH -9.3 kcal/mol
  broken: S-C in CS(=O)(=O)CCN 71.7, O-H in O 118.6
  formed: S-O in NCCS(=O)(=O)O 94.9, C-H in C 104.7